**Bond lengths and angles of CC[C@H]1C[C@H](F)CC[C@@H]1C(=O)O (calculated, gas phase, atoms numbered as in the SMILES, hydrogens last)**

bond,length (Å)
C1-C2,1.523
C2-C3,1.528
C3-C4,1.529
C4-C5,1.514
C5-F6,1.400
C5-C7,1.512
C7-C8,1.522
C8-C9,1.536
C9-C10,1.506
C10=O11,1.203
C10-O12,1.351
C9-C3,1.530

angle,value (degrees)
C1-C2-C3,113.9
C2-C3-C4,111.2
C2-C3-C9,111.1
C4-C3-C9,109.6
C3-C4-C5,113.3
C4-C5-F6,108.3
C4-C5-C7,112.5
F6-C5-C7,108.2
C5-C7-C8,111.1
C7-C8-C9,110.8
C8-C9-C10,107.5
C8-C9-C3,111.6
C10-C9-C3,111.6
C9-C10-O11,125.8